## Geometry and vibrations (calculated, isolated molecules, Å, at the energy minimum)

### C=NCC(F)(F)F, C3H4F3N

Harmonic vibrations (cm^-1): 73, 94, 220, 345, 402, 456, 544, 562, 630, 742, 876, 991, 1032, 1064, 1168, 1192, 1244, 1305, 1325, 1424, 1480, 1502, 1711, 3021, 3032, 3114, 3183
Zero-point energy: 46.8 kcal/mol
Entropy at 298.15 K (vibrations below 60 cm^-1 counted as 60): 344.7 J/(mol K)
Rotational constants (GHz): 5.059, 1.762, 1.743

11
C=NCC(F)(F)F C3H4F3N
N 0.17 1.07 -0.31
C -0.31 -0.72 1.25
H 1.52 2.00 -1.50
F -0.64 0.11 2.23
C -0.60 -0.14 -0.12
H -1.66 0.10 -0.14
H 1.01 0.28 -2.03
F 0.98 -1.04 1.39
C 0.93 1.11 -1.32
F -1.02 -1.85 1.41
H -0.38 -0.92 -0.86

### C=NCCC, C4H9N

Harmonic vibrations (cm^-1): 91, 127, 237, 316, 425, 497, 711, 775, 892, 926, 959, 1048, 1090, 1126, 1148, 1236, 1280, 1307, 1377, 1390, 1419, 1486, 1488, 1501, 1509, 1515, 1703, 2965, 3016, 3036, 3046, 3076, 3089, 3111, 3124, 3165
Zero-point energy: 78.9 kcal/mol
Entropy at 298.15 K (vibrations below 60 cm^-1 counted as 60): 322.6 J/(mol K)
Rotational constants (GHz): 9.566, 3.322, 2.788

14
C=NCCC C4H9N
C -0.06 0.53 0.89
H 1.41 -2.12 -0.81
H 1.51 -0.84 1.32
H -0.07 -1.59 1.15
C -1.56 1.41 -0.66
C 0.91 -1.16 -0.72
H -0.79 2.13 -0.96
H -0.22 0.74 1.95
H -2.52 1.45 -1.16
H -0.00 -1.20 -1.32
H 1.57 -0.40 -1.16
H 0.59 1.32 0.49
C 0.60 -0.83 0.73
N -1.37 0.55 0.25

### C=NCCC(C)=O, C5H9NO

Harmonic vibrations (cm^-1): 51, 93, 111, 136, 245, 338, 421, 468, 488, 600, 716, 771, 826, 941, 962, 1029, 1056, 1073, 1100, 1193, 1212, 1258, 1280, 1377, 1391, 1409, 1448, 1474, 1485, 1486, 1504, 1703, 1776, 3017, 3036, 3043, 3043, 3088, 3093, 3114, 3164, 3169
Zero-point energy: 84.6 kcal/mol
Entropy at 298.15 K (vibrations below 60 cm^-1 counted as 60): 371.4 J/(mol K)
Rotational constants (GHz): 4.829, 1.725, 1.519

16
C=NCCC(C)=O C5H9NO
H -0.97 -2.41 1.06
C 0.52 -1.28 -0.66
O 0.13 0.26 1.64
H 0.27 0.68 -1.51
H -0.83 2.57 -0.01
H 0.91 -1.72 0.26
C 0.09 2.38 0.55
C 0.76 0.22 -0.66
H -0.00 2.79 1.55
H 1.03 -1.73 -1.51
C -1.49 -2.11 0.15
H 0.90 2.86 0.01
N -0.91 -1.53 -0.82
C 0.31 0.89 0.62
H -2.56 -2.30 0.07
H 1.83 0.43 -0.76